Electron affinities of radicals, computed (isolated molecules, 298.15 K, machine-learned potential, ±2 kJ/mol)

radical,anion,electron affinity (kJ/mol)
COP(C)(=O)O[CH]C(=O)O,COP(C)(=O)O[CH-]C(=O)O,200
COP(C)(=O)OCC([O])=O,COP(C)(=O)OCC(=O)[O-],385
COP(C)(=O)O[CH]C=O,COP(C)(=O)O[CH-]C=O,213
COP(C)(=O)OCC[O],COP(C)(=O)OCC[O-],240